## Computed conformers (isolated molecules, atoms numbered as in the SMILES, hydrogens last, ±0.1 kcal/mol)

### NC[C@H]1C=C[C@H](C(N)=O)C=C1

conformer  shape                                                                      energy above the lowest (kcal/mol)
1          H12-N1-C2-C3 -58°; N1-C2-C3-C4 -62°; C5-C6-C7-N8 -30°; C6-C7-N8-H20 -171°  0.00
2          H12-N1-C2-C3 -168°; N1-C2-C3-C4 65°; C5-C6-C7-N8 -26°; C6-C7-N8-H20 -3°    0.89
3          H12-N1-C2-C3 -78°; N1-C2-C3-C4 60°; C5-C6-C7-N8 -31°; C6-C7-N8-H20 -7°     1.09
4          H12-N1-C2-C3 178°; N1-C2-C3-C4 -66°; C5-C6-C7-N8 -100°; C6-C7-N8-H20 172°  1.11
5          H12-N1-C2-C3 64°; N1-C2-C3-C4 173°; C5-C6-C7-N8 -28°; C6-C7-N8-H20 -5°     1.31

### NC[C@H]1C=C[C@@H](CCl)C=C1

conformer  shape                                                    energy above the lowest (kcal/mol)
1          H11-N1-C2-C3 58°; N1-C2-C3-C4 -62°; C5-C6-C7-Cl8 64°     0.00
2          H11-N1-C2-C3 -58°; N1-C2-C3-C4 -62°; C5-C6-C7-Cl8 -173°  0.01
3          H11-N1-C2-C3 -70°; N1-C2-C3-C4 -66°; C5-C6-C7-Cl8 -174°  0.68
4          H11-N1-C2-C3 72°; N1-C2-C3-C4 63°; C5-C6-C7-Cl8 -172°    1.24
5          H11-N1-C2-C3 -56°; N1-C2-C3-C4 174°; C5-C6-C7-Cl8 -171°  1.38

### NC[C@H]1C=C[C@H](CCl)C=C1

conformer  shape                                                   energy above the lowest (kcal/mol)
1          H11-N1-C2-C3 -58°; N1-C2-C3-C4 -62°; C5-C6-C7-Cl8 64°   0.00
2          H11-N1-C2-C3 58°; N1-C2-C3-C4 -63°; C5-C6-C7-Cl8 -63°   0.65
3          H11-N1-C2-C3 73°; N1-C2-C3-C4 63°; C5-C6-C7-Cl8 171°    1.06
4          H11-N1-C2-C3 -57°; N1-C2-C3-C4 -59°; C5-C6-C7-Cl8 172°  1.23
5          H11-N1-C2-C3 -63°; N1-C2-C3-C4 62°; C5-C6-C7-Cl8 65°    1.31

### NC[C@H]1C=C[C@@H](Cl)C=C1

conformer  shape                               energy above the lowest (kcal/mol)
1          H10-N1-C2-C3 58°; N1-C2-C3-C4 -62°  0.00
2          H10-N1-C2-C3 164°; N1-C2-C3-C4 61°  1.55
3          H10-N1-C2-C3 74°; N1-C2-C3-C4 63°   1.62
4          H10-N1-C2-C3 55°; N1-C2-C3-C4 -69°  1.92

### NC[C@H]1C=C[C@H](Cl)C=C1

conformer  shape                                energy above the lowest (kcal/mol)
1          H10-N1-C2-C3 58°; N1-C2-C3-C4 -62°   0.00
2          H10-N1-C2-C3 -78°; N1-C2-C3-C4 61°   1.10
3          H10-N1-C2-C3 178°; N1-C2-C3-C4 -66°  1.18
4          H10-N1-C2-C3 -55°; N1-C2-C3-C4 173°  1.22

### NC[C@H]1C=C[C@H](O)C=C1

conformer  shape                                                    energy above the lowest (kcal/mol)
1          H10-N1-C2-C3 -59°; N1-C2-C3-C4 -62°; C5-C6-O7-H18 -63°   0.00
2          H10-N1-C2-C3 -166°; N1-C2-C3-C4 174°; C5-C6-O7-H18 -63°  1.18
3          H10-N1-C2-C3 -57°; N1-C2-C3-C4 174°; C5-C6-O7-H18 -63°   1.37
4          H10-N1-C2-C3 -179°; N1-C2-C3-C4 -62°; C5-C6-O7-H18 -60°  1.49